**Geometry and vibrations of CS[C@H](C=O)/C=C/Cl, C5H7ClOS (calculated, gas phase, Å, at the energy minimum)**

Frequencies (harmonic, cm-1): 62, 94, 106, 129, 160, 186, 253, 261, 303, 360, 442, 658, 735, 766, 832, 876, 910, 962, 975, 990, 1014, 1115, 1190, 1248, 1326, 1360, 1372, 1423, 1470, 1492, 1669, 1767, 2956, 3050, 3063, 3145, 3153, 3175, 3257
Zero-point energy: 2.995 eV
Entropy at 298.15 K (vibrations below 60 cm^-1 counted as 60): 412.9 J/(mol K)
Rotational constants (GHz): 2.206, 0.787, 0.694

15
CS[C@H](C=O)/C=C/Cl
H 1.767 -0.270 -1.118
H -1.022 -2.495 0.426
H -1.921 -0.752 -0.872
H -0.135 1.304 2.766
H -0.832 1.236 -1.766
H 0.610 1.483 1.164
C -0.972 -0.471 -0.412
C -0.307 -1.730 0.078
C 0.082 0.802 1.827
S -1.517 0.352 1.134
C -0.229 0.463 -1.308
O 0.884 -1.900 0.179
C 1.082 0.445 -1.539
H 0.690 -0.079 2.019
Cl 1.820 1.613 -2.577